One bond to hydrogen stretched or pressed: calculated positions (Å) and forces (eV/Å, ±0.009); atoms in the order of the SMILES, hydrogens last

| molecule | bond | relaxed length (Å) | length (Å) | force on H, away from its neighbour (eV/Å) | energy above the relaxed shape (eV) |
| --- | --- | --- | --- | --- | --- |
| C=C[C@@H](S/C=C/C1CCC1)C(F)F | C2–H16 | 1.083 | 0.997 | 3.838 | 0.152 |
| CN(C)[C@@H]1O[C@H]1Br | C6–H15 | 1.080 | 1.296 | -4.112 | 0.546 |
| NCC(=O)/C=C/[C@@H](O)CC(=O)O | C2–H15 | 1.098 | 1.428 | -4.059 | 0.921 |
| C=CC/C=C\O[C@@H](C=C)OC | C9–H22 | 1.081 | 1.189 | -2.813 | 0.169 |
| CCCC[C@@H](Cl)c1ccc(C)cc1 | C1–H16 | 1.089 | 1.307 | -3.944 | 0.527 |
| C=C/C=C(/C)C(=O)P(C)C | C9–H19 | 1.089 | 1.198 | -2.638 | 0.160 |

C=C[C@@H](S/C=C/C1CCC1)C(F)F

atom x y z Fx Fy Fz
C1 -1.124 -2.951 -0.606 0.061 0.008 -0.064
C2 -0.278 -2.987 0.421 1.188 0.753 -3.397
C3 1.176 -2.686 0.283 0.016 0.001 -0.068
S4 1.631 -1.131 1.130 -0.004 0.003 0.004
C5 0.898 0.003 0.013 -0.001 0.003 0.013
C6 0.195 1.059 0.431 -0.005 -0.007 0.016
C7 -0.329 2.123 -0.461 0.012 -0.013 -0.014
C8 -1.803 2.573 -0.290 0.013 -0.001 -0.026
C9 -1.350 4.021 -0.571 -0.017 0.011 0.040
C10 0.080 3.593 -0.180 0.006 0.015 0.010
C11 2.063 -3.775 0.854 -0.005 0.014 0.003
F12 1.847 -4.935 0.186 -0.006 -0.014 -0.007
F13 1.759 -4.002 2.158 -0.007 0.005 -0.010
H14 -0.783 -2.726 -1.608 -0.011 0.002 -0.017
H15 -2.177 -3.149 -0.473 -0.014 0.001 0.013
H16 -0.600 -3.186 1.343 -1.248 -0.780 3.545
H17 1.447 -2.578 -0.769 0.018 0.005 -0.005
H18 1.106 -0.150 -1.041 0.002 -0.002 -0.014
H19 0.000 1.170 1.494 0.000 0.006 -0.005
H20 -0.130 1.878 -1.506 -0.002 -0.002 0.008
H21 -2.547 2.122 -0.942 -0.001 -0.004 0.000
H22 -2.117 2.453 0.747 -0.005 0.000 0.019
H23 -1.817 4.820 0.000 0.010 -0.009 -0.011
H24 -1.416 4.257 -1.631 0.001 0.003 -0.027
H25 0.920 3.997 -0.740 -0.003 -0.001 0.002
H26 0.257 3.739 0.886 -0.006 0.001 -0.007
H27 3.123 -3.533 0.791 0.007 0.003 -0.003

CN(C)[C@@H]1O[C@H]1Br

atom x y z Fx Fy Fz
C1 0.120 -0.424 1.716 0.005 -0.015 -0.023
N2 0.591 0.162 0.473 -0.001 -0.039 -0.017
C3 0.061 1.495 0.262 -0.028 0.052 0.028
C4 0.445 -0.723 -0.616 -0.080 0.079 0.119
O5 0.916 -0.265 -1.886 -0.238 0.010 -0.081
C6 -0.455 -0.548 -1.761 -2.275 2.979 -0.510
Br7 -1.109 -2.070 -2.729 0.007 0.104 0.025
H8 -0.973 -0.524 1.749 -0.005 -0.002 0.001
H9 0.565 -1.409 1.851 -0.001 0.006 0.004
H10 0.431 0.209 2.544 0.003 0.008 0.016
H11 0.420 1.885 -0.687 -0.007 -0.001 -0.008
H12 0.420 2.144 1.058 0.008 -0.008 0.003
H13 -1.038 1.518 0.272 0.038 0.000 0.003
H14 0.738 -1.739 -0.375 -0.007 -0.003 0.006
H15 -1.265 0.455 -1.892 2.581 -3.171 0.436

NCC(=O)/C=C/[C@@H](O)CC(=O)O

atom x y z Fx Fy Fz
N1 -1.292 -1.270 -4.424 0.213 0.385 0.244
C2 -0.438 -0.572 -3.488 -0.278 2.948 -0.599
C3 -0.848 -0.836 -2.059 0.026 0.425 0.011
O4 -1.885 -1.409 -1.793 -0.032 -0.061 -0.056
C5 0.087 -0.336 -1.021 0.028 -0.048 0.002
C6 -0.136 -0.585 0.270 -0.011 -0.032 -0.040
C7 0.746 -0.125 1.381 -0.023 0.019 -0.003
O8 1.817 0.623 0.854 0.027 0.007 0.010
C9 -0.065 0.699 2.380 0.007 -0.018 0.004
C10 0.769 1.124 3.554 0.025 0.002 0.003
O11 1.968 1.000 3.640 -0.009 0.002 0.001
O12 0.032 1.683 4.525 -0.008 -0.002 0.001
H13 -1.484 -0.711 -5.239 0.055 -0.075 -0.040
H14 -2.169 -1.484 -3.965 -0.030 0.041 0.037
H15 -0.439 0.848 -3.636 0.067 -4.022 0.562
H16 0.605 -0.885 -3.594 -0.026 0.417 -0.126
H17 0.959 0.223 -1.332 -0.014 -0.002 -0.009
H18 -1.014 -1.161 0.543 0.001 0.012 0.005
H19 1.127 -1.012 1.903 0.001 -0.007 0.006
H20 2.388 0.832 1.601 -0.007 -0.005 -0.011
H21 -0.926 0.143 2.750 -0.011 -0.008 0.004
H22 -0.446 1.597 1.893 -0.003 0.018 -0.012
H23 0.645 1.944 5.224 0.003 0.005 0.004

C=CC/C=C\O[C@@H](C=C)OC

atom x y z Fx Fy Fz
C1 1.619 0.313 3.001 0.040 0.003 -0.012
C2 0.306 0.262 3.213 -0.045 0.003 0.006
C3 -0.757 0.713 2.245 0.032 0.019 0.023
C4 -0.226 1.415 1.036 -0.001 -0.004 -0.017
C5 -0.198 0.892 -0.188 -0.014 -0.017 0.014
O6 -0.694 -0.362 -0.435 0.022 0.009 0.019
C7 -0.407 -0.876 -1.721 0.007 0.008 -0.019
C8 -1.113 -0.148 -2.830 -0.005 -0.010 0.170
C9 -2.165 0.642 -2.645 -0.983 0.478 2.338
O10 0.957 -0.849 -2.008 -0.023 -0.001 -0.007
C11 1.715 -1.662 -1.126 -0.006 0.004 0.022
H12 2.025 0.705 2.077 -0.007 -0.003 0.012
H13 2.317 -0.037 3.747 -0.007 0.000 -0.004
H14 -0.060 -0.140 4.152 0.005 0.001 -0.010
H15 -1.447 1.371 2.779 0.002 -0.001 -0.003
H16 -1.341 -0.155 1.938 -0.017 -0.026 -0.010
H17 0.186 2.408 1.152 0.001 -0.002 0.004
H18 0.209 1.416 -1.040 0.007 0.010 -0.013
H19 -0.756 -1.913 -1.659 0.005 0.000 0.004
H20 -0.717 -0.338 -3.819 -0.017 0.017 -0.024
H21 -2.653 1.121 -3.483 -0.034 0.017 0.090
H22 -2.597 0.850 -1.557 1.026 -0.496 -2.572
H23 1.355 -2.693 -1.150 0.004 0.003 -0.001
H24 2.741 -1.626 -1.476 0.008 -0.006 -0.006
H25 1.663 -1.289 -0.102 0.000 -0.004 -0.007

CCCC[C@@H](Cl)c1ccc(C)cc1

atom x y z Fx Fy Fz
C1 0.883 -2.307 3.269 1.229 -2.792 1.330
C2 1.787 -1.814 2.149 0.137 -0.188 0.069
C3 1.268 -0.534 1.508 -0.048 -0.006 0.035
C4 2.166 -0.052 0.376 0.018 -0.004 0.028
C5 1.660 1.239 -0.250 -0.013 0.015 0.000
Cl6 2.856 1.791 -1.487 -0.002 -0.006 -0.002
C7 0.297 1.117 -0.866 0.000 0.004 0.001
C8 -0.762 1.867 -0.366 -0.002 -0.010 0.002
C9 -2.045 1.718 -0.884 0.001 0.007 0.011
C10 -2.299 0.822 -1.918 0.036 -0.015 0.005
C11 -3.676 0.677 -2.499 -0.035 0.010 -0.013
C12 -1.229 0.076 -2.422 0.000 0.020 0.019
C13 0.050 0.220 -1.906 -0.017 0.015 0.005
H14 -0.123 -2.505 2.898 0.061 -0.187 0.069
H15 0.803 -1.560 4.059 0.077 -0.169 0.092
H16 1.340 -3.409 3.804 -1.408 3.322 -1.592
H17 1.879 -2.586 1.381 -0.007 0.013 0.006
H18 2.794 -1.642 2.536 -0.025 -0.002 -0.014
H19 0.258 -0.702 1.129 -0.018 0.004 -0.010
H20 1.188 0.246 2.272 0.000 0.018 -0.002
H21 3.178 0.119 0.749 0.000 -0.005 -0.002
H22 2.236 -0.818 -0.398 -0.006 -0.011 -0.011
H23 1.647 2.031 0.496 0.002 -0.001 -0.002
H24 -0.585 2.569 0.439 -0.005 -0.008 -0.006
H25 -2.858 2.305 -0.476 0.000 0.001 -0.004
H26 -3.869 -0.351 -2.799 0.000 0.004 0.003
H27 -3.793 1.307 -3.382 0.004 -0.007 0.007
H28 -4.438 0.972 -1.779 0.008 -0.005 -0.011
H29 -1.405 -0.625 -3.227 0.001 -0.006 -0.007
H30 0.865 -0.358 -2.319 0.010 -0.011 -0.007

C=C/C=C(/C)C(=O)P(C)C

atom x y z Fx Fy Fz
C1 0.913 0.483 3.338 -0.010 0.004 0.000
C2 0.837 0.502 2.000 -0.002 0.019 0.005
C3 1.140 -0.673 1.202 0.009 0.000 0.003
C4 1.041 -0.852 -0.132 -0.009 0.008 -0.001
C5 1.508 -2.128 -0.771 0.000 0.008 0.008
C6 0.540 0.159 -1.114 0.020 -0.015 -0.008
O7 0.977 0.139 -2.253 0.009 0.000 0.006
P8 -0.761 1.418 -0.682 -0.056 -0.045 -0.047
C9 -1.430 1.664 -2.364 -0.574 -2.098 -0.987
C10 -2.034 0.306 0.045 0.016 -0.002 0.029
H11 0.694 1.363 3.925 0.007 -0.007 -0.006
H12 1.195 -0.416 3.870 0.003 0.001 -0.002
H13 0.558 1.422 1.501 0.005 -0.017 0.002
H14 1.538 -1.509 1.771 -0.009 0.002 0.000
H15 1.852 -2.832 -0.017 0.004 -0.005 0.004
H16 2.318 -1.924 -1.469 0.003 -0.001 -0.003
H17 0.706 -2.591 -1.347 -0.005 -0.002 -0.010
H18 -2.309 2.304 -2.295 -0.025 -0.082 -0.039
H19 -1.722 0.626 -2.887 0.633 2.304 1.119
H20 -0.680 2.163 -2.974 -0.019 -0.084 -0.052
H21 -1.727 -0.017 1.038 0.001 0.008 0.001
H22 -2.961 0.871 0.144 0.000 0.009 -0.003
H23 -2.219 -0.569 -0.576 -0.001 -0.001 -0.021